Relaxed molecules, computed positions (Å). Atoms in the order of the SMILES, hydrogens last

atom x y z
N1 -1.594 -1.249 3.281
C2 -0.713 -0.563 2.975
C3 0.382 0.290 2.627
C4 0.725 0.560 1.357
C5 0.024 0.022 0.204
N6 0.423 0.334 -0.970
C7 -0.358 -0.268 -2.025
N8 0.132 0.106 -3.223
O9 -1.309 -0.999 -1.863
H10 0.933 0.713 3.453
H11 1.563 1.212 1.156
H12 -0.830 -0.641 0.353
H13 -0.305 -0.234 -4.058
H14 0.925 0.715 -3.266

Bonds of each atom but hydrogen, with their lengths:
N1: C2 1.158
C2: N1 1.158, C3 1.431
C3: C2 1.431, C4 1.343, H10 1.079
C4: C3 1.343, C5 1.453, H11 1.081
C5: C4 1.453, N6 1.279, H12 1.091
N6: C5 1.279, C7 1.444
C7: N6 1.444, N8 1.347, O9 1.210
N8: C7 1.347, H13 1.002, H14 1.001
O9: C7 1.210

Double bonds: C3=C4, C5=N6, C7=O9
Triple bond: N1#C2

SMILES: N#C/C=C\C=N\C(N)=O

atom x y z
C1 -2.156 2.357 1.075
O2 -1.881 1.086 1.686
C3 -0.732 0.530 1.307
O4 0.044 1.004 0.519
C5 -0.534 -0.787 2.003
N6 0.541 -1.447 1.946
C7 1.696 -1.009 1.270
O8 2.543 -0.359 1.825
C9 1.885 -1.616 -0.110
C10 0.788 -1.227 -1.069
O11 -0.354 -1.607 -0.997
O12 1.246 -0.406 -2.017
C13 0.241 0.073 -2.918
H14 -1.355 3.056 1.296
H15 -3.092 2.688 1.505
H16 -2.244 2.237 -0.001
H17 -1.371 -1.173 2.573
H18 1.861 -2.700 -0.003
H19 2.854 -1.293 -0.475
H20 -0.504 0.641 -2.366
H21 0.764 0.708 -3.623
H22 -0.241 -0.757 -3.426

Bonds of each atom but hydrogen, with their lengths:
C1: O2 1.437, H14 1.086, H15 1.082, H16 1.086
O2: C1 1.437, C3 1.332
C3: O2 1.332, O4 1.203, C5 1.503
O4: C3 1.203
C5: C3 1.503, N6 1.263, H17 1.084
N6: C5 1.263, C7 1.408
C7: N6 1.408, O8 1.203, C9 1.519
O8: C7 1.203
C9: C7 1.519, C10 1.508, H18 1.090, H19 1.085
C10: C9 1.508, O11 1.206, O12 1.335
O11: C10 1.206
O12: C10 1.335, C13 1.432
C13: O12 1.432, H20 1.087, H21 1.083, H22 1.086

Double bonds: C3=O4, C5=N6, C7=O8, C10=O11

SMILES: COC(=O)/C=N\C(=O)CC(=O)OC

atom x y z
C1 -2.448 1.059 -2.083
N2 -1.666 0.012 -1.449
C3 -2.516 -0.856 -0.655
C4 -0.630 0.581 -0.636
C5 0.658 0.966 -1.304
C6 0.598 -0.238 -0.396
C7 1.315 -0.320 0.941
C8 0.598 -1.358 1.804
C9 2.752 -0.773 0.684
C10 1.343 1.011 1.688
H11 -3.201 0.612 -2.730
H12 -1.795 1.685 -2.687
H13 -2.960 1.699 -1.348
H14 -1.916 -1.650 -0.214
H15 -3.026 -0.314 0.157
H16 -3.276 -1.307 -1.294
H17 -0.968 1.228 0.176
H18 1.159 1.855 -0.953
H19 0.727 0.778 -2.365
H20 0.583 -1.181 -0.931
H21 1.108 -1.484 2.760
H22 0.574 -2.328 1.304
H23 -0.430 -1.053 2.003
H24 3.276 -0.050 0.058
H25 2.769 -1.737 0.174
H26 3.299 -0.875 1.622
H27 1.867 1.781 1.122
H28 1.867 0.884 2.636
H29 0.338 1.371 1.913

Bonds of each atom but hydrogen, with their lengths:
C1: N2 1.452, H11 1.089, H12 1.088, H13 1.101
N2: C1 1.452, C3 1.451, C4 1.435
C3: N2 1.451, H14 1.089, H15 1.101, H16 1.091
C4: N2 1.435, C5 1.501, C6 1.495, H17 1.092
C5: C4 1.501, C6 1.509, H18 1.079, H19 1.080
C6: C4 1.495, C5 1.509, C7 1.519, H20 1.084
C7: C6 1.519, C8 1.528, C9 1.528, C10 1.527
C8: C7 1.528, H21 1.091, H22 1.092, H23 1.091
C9: C7 1.528, H24 1.090, H25 1.091, H26 1.091
C10: C7 1.527, H27 1.090, H28 1.091, H29 1.091

SMILES: CN(C)[C@@H]1C[C@H]1C(C)(C)C